Calculated effects of one substituent (gas phase, 298.15 K, ±0.02 eV)

Bond dissociation enthalpy

| substituent | molecule | product | bond dissociation enthalpy (eV) |
| --- | --- | --- | --- |
| isopropyl | CC(C)CNS(=O)(=O)c1cccc(Cl)c1 | CC(C)C[NH] + O=[S](=O)c1cccc(Cl)c1 | 3.245 |
| acetyl | CC(=O)CNS(=O)(=O)c1cccc(Cl)c1 | CC(=O)C[NH] + O=[S](=O)c1cccc(Cl)c1 | 3.291 |
| ethynyl | C#CCNS(=O)(=O)c1cccc(Cl)c1 | C#CC[NH] + O=[S](=O)c1cccc(Cl)c1 | 3.247 |
| trifluoromethyl | O=S(=O)(NCC(F)(F)F)c1cccc(Cl)c1 | O=[S](=O)c1cccc(Cl)c1 + [NH]CC(F)(F)F | 3.209 |
| bromo | O=S(=O)(NCBr)c1cccc(Cl)c1 | O=[S](=O)c1cccc(Cl)c1 + [NH]CBr | 3.241 |
| methoxy | COCNS(=O)(=O)c1cccc(Cl)c1 | COC[NH] + O=[S](=O)c1cccc(Cl)c1 | 3.251 |
| tert-butyl | CC(C)(C)CNS(=O)(=O)c1cccc(Cl)c1 | CC(C)(C)C[NH] + O=[S](=O)c1cccc(Cl)c1 | 3.251 |
| hydroxymethyl | O=S(=O)(NCCO)c1cccc(Cl)c1 | O=[S](=O)c1cccc(Cl)c1 + [NH]CCO | 3.239 |
| formyl | O=CCNS(=O)(=O)c1cccc(Cl)c1 | [NH]CC=O + O=[S](=O)c1cccc(Cl)c1 | 3.208 |
| fluoro | O=S(=O)(NCF)c1cccc(Cl)c1 | O=[S](=O)c1cccc(Cl)c1 + [NH]CF | 3.218 |
| methylthio | CSCNS(=O)(=O)c1cccc(Cl)c1 | CSC[NH] + O=[S](=O)c1cccc(Cl)c1 | 3.226 |
| dimethylamino | CN(C)CNS(=O)(=O)c1cccc(Cl)c1 | CN(C)C[NH] + O=[S](=O)c1cccc(Cl)c1 | 3.273 |

| substituent | molecule | product | bond dissociation enthalpy (eV) |
| --- | --- | --- | --- |
| hydroxymethyl | O=C(NCCO)OCBr | O=C(NCCO)O[CH]Br + [H] | 4.309 |
| carboxy | O=C(O)CNC(=O)OCBr | O=C(O)CNC(=O)O[CH]Br + [H] | 4.295 |
| trifluoromethyl | O=C(NCC(F)(F)F)OCBr | O=C(NCC(F)(F)F)O[CH]Br + [H] | 4.243 |
| cyano | N#CCNC(=O)OCBr | N#CCNC(=O)O[CH]Br + [H] | 4.337 |
| methoxycarbonyl | COC(=O)CNC(=O)OCBr | COC(=O)CNC(=O)O[CH]Br + [H] | 4.288 |
| tert-butyl | CC(C)(C)CNC(=O)OCBr | CC(C)(C)CNC(=O)O[CH]Br + [H] | 4.312 |
| phenyl | O=C(NCc1ccccc1)OCBr | O=C(NCc1ccccc1)O[CH]Br + [H] | 4.313 |
| bromo | O=C(NCBr)OCBr | O=C(NCBr)O[CH]Br + [H] | 4.332 |
| methylthio | CSCNC(=O)OCBr | CSCNC(=O)O[CH]Br + [H] | 4.343 |
| benzyl | O=C(NCCc1ccccc1)OCBr | O=C(NCCc1ccccc1)O[CH]Br + [H] | 4.307 |
| amino | NCNC(=O)OCBr | NCNC(=O)O[CH]Br + [H] | 4.324 |
| isopropyl | CC(C)CNC(=O)OCBr | CC(C)CNC(=O)O[CH]Br + [H] | 4.309 |

Deprotonation enthalpy

| substituent | molecule | product | deprotonation enthalpy (eV) |
| --- | --- | --- | --- |
| hydroxymethyl | O=C1CC(CO)CN1S | O=C1[CH-]C(CO)CN1S | 15.590 |
| aminomethyl | NCC1CC(=O)N(S)C1 | NCC1[CH-]C(=O)N(S)C1 | 15.708 |
| ethyl | CCC1CC(=O)N(S)C1 | CCC1[CH-]C(=O)N(S)C1 | 15.841 |
| carboxy | O=C(O)C1CC(=O)N(S)C1 | O=C(O)C1[CH-]C(=O)N(S)C1 | 15.585 |
| tert-butyl | CC(C)(C)C1CC(=O)N(S)C1 | CC(C)(C)C1[CH-]C(=O)N(S)C1 | 15.787 |
| cyano | N#CC1CC(=O)N(S)C1 | N#CC1[CH-]C(=O)N(S)C1 | 15.306 |
| methyl | CC1CC(=O)N(S)C1 | CC1[CH-]C(=O)N(S)C1 | 15.896 |
| phenyl | O=C1CC(c2ccccc2)CN1S | O=C1[CH-]C(c2ccccc2)CN1S | 15.671 |
| methylthio | CSC1CC(=O)N(S)C1 | CSC1[CH-]C(=O)N(S)C1 | 15.488 |
| trifluoromethyl | O=C1CC(C(F)(F)F)CN1S | O=C1[CH-]C(C(F)(F)F)CN1S | 15.444 |
| H | O=C1CCCN1S | O=C1[CH-]CCN1S | 15.937 |
| fluoro | O=C1CC(F)CN1S | O=C1[CH-]C(F)CN1S | 15.352 |